# Calculated geometry and vibrations (isolated molecules, Å, at the energy minimum)

## C=C[C@H](OC(=O)CC(C)C)B(O)O, C8H15BO4

28
C8H15BO4
C -3.171 1.413 -2.171
C -2.229 0.931 -1.360
C -1.334 1.796 -0.530
O 0.029 1.296 -0.564
C 0.250 0.273 0.269
O -0.625 -0.216 0.947
C 1.691 -0.151 0.279
C 1.878 -1.632 0.586
C 1.308 -2.492 -0.535
C 3.354 -1.936 0.805
B -1.842 1.981 0.975
O -0.980 2.549 1.860
O -3.134 1.762 1.339
H -3.840 0.757 -2.708
H -3.295 2.479 -2.317
H -2.122 -0.139 -1.224
H -1.258 2.782 -0.993
H 2.178 0.463 1.042
H 2.145 0.113 -0.677
H 1.329 -1.851 1.504
H 1.830 -2.291 -1.473
H 0.246 -2.298 -0.684
H 1.425 -3.551 -0.307
H 3.502 -2.991 1.036
H 3.761 -1.349 1.629
H 3.933 -1.705 -0.091
H -1.377 2.644 2.728
H -3.650 1.363 0.635

Harmonic vibrations (cm^-1): 16, 40, 59, 66, 98, 108, 132, 181, 210, 231, 260, 284, 292, 316, 356, 392, 423, 435, 440, 478, 543, 579, 604, 634, 672, 761, 824, 852, 902, 929, 936, 944, 957, 980, 989, 1022, 1026, 1040, 1053, 1138, 1153, 1164, 1204, 1220, 1239, 1266, 1316, 1323, 1356, 1376, 1383, 1408, 1418, 1425, 1443, 1463, 1468, 1494, 1502, 1513, 1518, 1685, 1767, 3026, 3028, 3039, 3056, 3069, 3094, 3098, 3106, 3111, 3115, 3141, 3170, 3237, 3849, 3861
Zero-point energy: 611.9 kJ/mol
Entropy at 298.15 K (vibrations below 60 cm^-1 counted as 60): 513.5 J/(mol K)
Rotational constants (GHz): 1.367, 0.429, 0.374

## COC(=O)[C@H]1CC[C@H](N)[C@H]1C(C)(C)CNO, C11H22N2O3

38
C11H22N2O3
C 3.115 1.054 -1.493
O 1.741 1.320 -1.196
C 1.437 1.286 0.105
O 2.279 1.166 0.970
C -0.033 1.517 0.375
C -0.665 2.464 -0.660
C -1.196 1.554 -1.786
C -1.070 0.103 -1.269
N -2.135 -0.814 -1.665
C -0.951 0.271 0.252
C -0.685 -0.980 1.127
C -0.141 -0.563 2.496
C -2.019 -1.698 1.379
C 0.214 -2.011 0.440
N 1.517 -1.513 0.015
O 2.444 -1.614 1.103
H 3.382 0.062 -1.137
H 3.196 1.111 -2.573
H 3.755 1.793 -1.019
H -0.076 1.925 1.382
H -1.490 2.986 -0.176
H 0.035 3.215 -1.018
H -0.639 1.688 -2.712
H -2.244 1.770 -1.999
H -0.135 -0.320 -1.637
H -2.167 -0.881 -2.675
H -3.033 -0.440 -1.378
H -1.923 0.660 0.591
H 0.808 -0.039 2.436
H -0.001 -1.446 3.121
H -0.861 0.090 2.995
H -1.860 -2.566 2.020
H -2.715 -1.032 1.891
H -2.471 -2.031 0.447
H 0.334 -2.874 1.104
H -0.295 -2.350 -0.466
H 1.889 -2.175 -0.657
H 2.663 -0.687 1.270

Harmonic vibrations (cm^-1): 73, 94, 100, 110, 135, 157, 174, 194, 205, 213, 239, 243, 246, 268, 274, 296, 325, 343, 356, 373, 375, 421, 443, 465, 507, 558, 566, 590, 614, 738, 758, 814, 819, 840, 866, 880, 906, 933, 937, 960, 965, 998, 1022, 1033, 1038, 1052, 1066, 1087, 1108, 1113, 1148, 1164, 1176, 1180, 1197, 1222, 1226, 1260, 1265, 1284, 1298, 1316, 1327, 1336, 1341, 1352, 1374, 1388, 1395, 1400, 1419, 1438, 1449, 1475, 1477, 1487, 1494, 1496, 1504, 1509, 1509, 1511, 1520, 1534, 1656, 1753, 2959, 3004, 3025, 3029, 3046, 3064, 3065, 3070, 3078, 3092, 3098, 3102, 3109, 3124, 3134, 3149, 3158, 3175, 3475, 3489, 3563, 3700
Zero-point energy: 888.1 kJ/mol
Entropy at 298.15 K (vibrations below 60 cm^-1 counted as 60): 531.6 J/(mol K)
Rotational constants (GHz): 0.627, 0.563, 0.405